# Calculated electron affinities of radicals (gas phase, 298.15 K, ±2 kJ/mol)

radical: anion, electron affinity (kJ/mol)
- COCNC(=O)[C](N)C(=O)O: COCNC(=O)[C-](N)C(=O)O, 232.6
- COC[N]C(=O)C(N)C(=O)O: COC[N-]C(=O)C(N)C(=O)O, 360.0
- COCNC(=O)C(N)C([O])=O: COCNC(=O)C(N)C(=O)[O-], 402.5